**Conformers (calculated, isolated molecules, atoms numbered as in the SMILES, hydrogens last, ±0.004 eV)**

CO[C@H]1C[C@@H]2CCC[C@@H](CN)C[C@H](SC)[C@H]21:

conformer,shape,relative energy (eV)
1,C1-O2-C3-C4 82°; C8-C9-C10-N11 -61°; C9-C10-N11-H33 -52°; C12-C13-S14-C15 65°,0.000
2,C1-O2-C3-C4 80°; C8-C9-C10-N11 -62°; C9-C10-N11-H33 -55°; C12-C13-S14-C15 161°,0.011
3,C1-O2-C3-C4 80°; C8-C9-C10-N11 -172°; C9-C10-N11-H33 65°; C12-C13-S14-C15 163°,0.017
4,C1-O2-C3-C4 82°; C8-C9-C10-N11 -61°; C9-C10-N11-H33 75°; C12-C13-S14-C15 64°,0.019
5,C1-O2-C3-C4 82°; C8-C9-C10-N11 -172°; C9-C10-N11-H33 -61°; C12-C13-S14-C15 160°,0.028

CO[C@H]1C[C@H]2CCC[C@H](Cl)[C@@H]2N(C)C1:

conformer,shape,relative energy (eV)
1,C1-O2-C3-C4 76°; O2 on C3 equatorial; C6 on C5 equatorial; C9 on C11 equatorial; C13 on N12 equatorial; C4 on C5 equatorial; Cl10 on C9 axial; N12 on C11 equatorial,0.000
2,C1-O2-C3-C4 161°; O2 on C3 equatorial; C6 on C5 equatorial; C9 on C11 equatorial; C13 on N12 equatorial; C4 on C5 equatorial; Cl10 on C9 axial; N12 on C11 equatorial,0.001
3,C1-O2-C3-C4 -67°; O2 on C3 equatorial; C6 on C5 equatorial; C9 on C11 equatorial; C13 on N12 equatorial; C4 on C5 equatorial; Cl10 on C9 axial; N12 on C11 equatorial,0.114
4,C1-O2-C3-C4 67°,0.257
5,C1-O2-C3-C4 167°,0.262

CO[C@H]1C[C@H]2CCC[C@@H](Cl)[C@H]2N(C)C1:

conformer,shape,relative energy (eV)
1,C1-O2-C3-C4 74°; O2 on C3 equatorial; C6 on C5 equatorial; C9 on C11 axial; C13 on N12 equatorial; C4 on C5 axial; Cl10 on C9 axial; N12 on C11 equatorial,0.000
2,C1-O2-C3-C4 167°; O2 on C3 equatorial; C6 on C5 equatorial; C9 on C11 axial; C13 on N12 equatorial; C4 on C5 axial; Cl10 on C9 axial; N12 on C11 equatorial,0.001
3,C1-O2-C3-C4 -68°; O2 on C3 equatorial; C6 on C5 equatorial; C9 on C11 axial; C13 on N12 equatorial; C4 on C5 axial; Cl10 on C9 axial; N12 on C11 equatorial,0.082
4,C1-O2-C3-C4 64°,0.181
5,C1-O2-C3-C4 -69°,0.193

CO[C@H]1C[C@H]2CCC[C@H]21:

conformer,shape,relative energy (eV)
1,C1-O2-C3-C4 174°,0.000
2,C1-O2-C3-C4 73°,0.008
3,C1-O2-C3-C4 -176°,0.077
4,C1-O2-C3-C4 72°,0.100

CO[C@H]1C[C@H]2CCC[C@@H]21:

conformer,shape,relative energy (eV)
1,C1-O2-C3-C4 -173°,0.000
2,C1-O2-C3-C4 74°,0.018
3,C1-O2-C3-C4 -64°,0.091

CO[C@H]1C[C@@H]2CCC[C@@H]21:

conformer,shape,relative energy (eV)
1,C1-O2-C3-C4 -177°,0.000
2,C1-O2-C3-C4 75°,0.006
3,C1-O2-C3-C4 -176°,0.081
4,C1-O2-C3-C4 73°,0.097
5,C1-O2-C3-C4 -49°,0.125